Bond strengths (calculated, gas phase, 298.15 K, some bonds left out, ±0.6 kcal/mol)

CC(=O)NC1CN1c1ccc(F)cc1

| bond | radicals formed | bond dissociation enthalpy (kcal/mol) |
| --- | --- | --- |
| C-F | CC(=O)NC1CN1c1cc[c]cc1 + [F] | 126.4 |
| C-H | CC(=O)NC1CN1c1[c]cc(F)cc1 + [H] | 114.0 |
| C-H | CC(=O)NC1[CH]N1c1ccc(F)cc1 + [H] | 103.0 |
| C-N | CC([NH])=O + Fc1ccc(N2[CH]C2)cc1 | 102.4 |
| C-H | CC(=O)N[C]1CN1c1ccc(F)cc1 + [H] | 102.3 |
| N-H | CC(=O)[N]C1CN1c1ccc(F)cc1 + [H] | 102.2 |
| C-H | [CH2]C(=O)NC1CN1c1ccc(F)cc1 + [H] | 98.4 |
| C-N | CC(=O)NC1C[N]1 + Fc1cc[c]cc1 | 97.7 |
| C-N | C[C]=O + [NH]C1CN1c1ccc(F)cc1 | 92.0 |
| C-C | [CH3] + O=[C]NC1CN1c1ccc(F)cc1 | 88.7 |

CSc1ccc(P(C)(C)=O)cc1

| bond | radicals formed | bond dissociation enthalpy (kcal/mol) |
| --- | --- | --- |
| C-H | CSc1[c]cc(P(C)(C)=O)cc1 + [H] | 112.1 |
| C-H | CSc1c[c]c(P(C)(C)=O)cc1 + [H] | 111.4 |
| C-H | [CH2]P(C)(=O)c1ccc(SC)cc1 + [H] | 103.2 |
| C-P | CSc1cc[c]cc1 + C[P](C)=O | 98.5 |
| C-H | [CH2]Sc1ccc(P(C)(C)=O)cc1 + [H] | 94.4 |
| C-S | C[S] + CP(C)(=O)c1cc[c]cc1 | 87.0 |
| C-P | CSc1ccc([P](C)=O)cc1 + [CH3] | 85.3 |
| C-S | [CH3] + CP(C)(=O)c1ccc([S])cc1 | 68.6 |

CC(=O)NC(N)C(=O)NCCc1ccccc1

| bond | radicals formed | bond dissociation enthalpy (kcal/mol) |
| --- | --- | --- |
| C-H | CC(=O)NC(N)C(=O)NCCc1[c]cccc1 + [H] | 113.0 |
| C-H | CC(=O)NC(N)C(=O)NCCc1cc[c]cc1 + [H] | 112.9 |
| C-H | CC(=O)NC(N)C(=O)NCCc1c[c]ccc1 + [H] | 112.6 |
| N-H | CC(=O)NC(N)C(=O)[N]CCc1ccccc1 + [H] | 112.3 |
| N-H | CC(=O)[N]C(N)C(=O)NCCc1ccccc1 + [H] | 108.8 |
| C-N | CC(=O)NC(N)[C]=O + [NH]CCc1ccccc1 | 104.7 |
| C-C | [CH2]CNC(=O)C(N)NC(C)=O + [c]1ccccc1 | 103.9 |
| N-H | CC(=O)NC([NH])C(=O)NCCc1ccccc1 + [H] | 103.4 |
| C-N | CC(=O)NC(N)C([NH])=O + [CH2]Cc1ccccc1 | 101.8 |
| C-N | C[C]=O + [NH]C(N)C(=O)NCCc1ccccc1 | 98.4 |
| C-H | [CH2]C(=O)NC(N)C(=O)NCCc1ccccc1 + [H] | 97.0 |
| C-H | CC(=O)NC(N)C(=O)N[CH]Cc1ccccc1 + [H] | 92.6 |
| C-C | [CH3] + NC(N[C]=O)C(=O)NCCc1ccccc1 | 89.2 |
| C-H | CC(=O)NC(N)C(=O)NC[CH]c1ccccc1 + [H] | 89.2 |
| C-C | CC(=O)N[CH]N + O=[C]NCCc1ccccc1 | 86.2 |
| C-N | CC([NH])=O + N[CH]C(=O)NCCc1ccccc1 | 84.8 |
| C-H | CC(=O)N[C](N)C(=O)NCCc1ccccc1 + [H] | 82.7 |
| C-N | CC(=O)N[CH]C(=O)NCCc1ccccc1 + [NH2] | 77.8 |
| C-C | [CH2]NC(=O)C(N)NC(C)=O + [CH2]c1ccccc1 | 71.5 |

C[Si](C)(C)c1ccc(-c2ccncc2)[nH]1

| bond | radicals formed | bond dissociation enthalpy (kcal/mol) |
| --- | --- | --- |
| C-C | C[Si](C)(C)c1cc[c][nH]1 + [c]1ccncc1 | 126.1 |
| C-H | C[Si](C)(C)c1c[c]c(-c2ccncc2)[nH]1 + [H] | 118.6 |
| C-H | C[Si](C)(C)c1[c]cc(-c2ccncc2)[nH]1 + [H] | 118.6 |
| C-Si | C[Si](C)C + [c]1ccc(-c2ccncc2)[nH]1 | 113.3 |
| C-H | C[Si](C)(C)c1ccc(-c2[c]cncc2)[nH]1 + [H] | 111.7 |
| C-H | C[Si](C)(C)c1ccc(-c2c[c]ncc2)[nH]1 + [H] | 107.2 |
| C-H | [CH2][Si](C)(C)c1ccc(-c2ccncc2)[nH]1 + [H] | 101.5 |
| N-H | C[Si](C)(C)C1=CC=C(c2ccncc2)[N]1 + [H] | 91.7 |
| C-Si | [CH3] + C[Si](C)c1ccc(-c2ccncc2)[nH]1 | 91.1 |

CC(C)(C)c1cnccc1C1CC1

| bond | radicals formed | bond dissociation enthalpy (kcal/mol) |
| --- | --- | --- |
| C-H | CC(C)(C)c1cnc[c]c1C1CC1 + [H] | 111.3 |
| C-H | CC(C)(C)c1cnccc1C1[CH]C1 + [H] | 108.1 |
| C-H | CC(C)(C)c1cn[c]cc1C1CC1 + [H] | 107.5 |
| C-C | CC(C)(C)c1[c]ccnc1 + [CH]1CC1 | 106.0 |
| C-H | CC(C)(C)c1[c]nccc1C1CC1 + [H] | 104.5 |
| C-H | [CH2]C(C)(C)c1cnccc1C1CC1 + [H] | 99.5 |
| C-H | CC(C)(C)c1cnccc1[C]1CC1 + [H] | 96.9 |
| C-C | C[C](C)C + [c]1cnccc1C1CC1 | 92.7 |
| C-C | [CH3] + C[C](C)c1cnccc1C1CC1 | 75.5 |

C#CC1CCCC(CN)C1

| bond | radicals formed | bond dissociation enthalpy (kcal/mol) |
| --- | --- | --- |
| C-H | [C]#CC1CCCC(CN)C1 + [H] | 133.0 |
| C-C | [C]#C + NCC1C[CH]CCC1 | 124.5 |
| C-H | C#CC1[CH]C(CN)CCC1 + [H] | 100.3 |
| C-H | C#CC1[CH]CCC(CN)C1 + [H] | 100.1 |
| C-H | C#CC1CC[CH]C(CN)C1 + [H] | 99.3 |
| N-H | C#CC1CCCC(C[NH])C1 + [H] | 99.0 |
| C-H | C#CC1C[CH]CC(CN)C1 + [H] | 99.0 |
| C-H | C#CC1CCC[C](CN)C1 + [H] | 97.9 |
| C-H | C#CC1CCCC([CH]N)C1 + [H] | 92.1 |
| C-H | C#C[C]1CCCC(CN)C1 + [H] | 87.1 |
| C-N | C#CC1CCCC([CH2])C1 + [NH2] | 85.6 |
| C-C | C#CC1C[CH]CCC1 + [CH2]N | 81.4 |